Isomers (calculated, isolated molecules, 298.15 K, ±0.3 kcal/mol)

C3H8N2O

isomer: ΔH relative to the lowest isomer listed (kcal/mol)
C/N=C(\N)CO: 0.0
N[C@@H]1CNCO1: 4.4
NCC/C=N/O: 33.4
CN(C)/C=N/O: 38.4
CCN(C)N=O: 42.4
NN1CCCO1: 51.3

C9H10N2

c1ncc2c(n1)[C@@H]1CCC[C@H]21: 0.0
c1ncc2c(n1)[C@@H]1CCC[C@@H]21: 31.7

C12H16FN3O2

Fc1ncnn1/C=C/[C@@H]1CCC[C@H]2OCO[C@H]2C1: 0.0
Fc1ncnn1/C=C/[C@@H]1CCC[C@@H]2OCO[C@@H]2C1: 0.2
Fc1ncnn1/C=C\[C@@H]1CCC[C@@H]2OCO[C@@H]2C1: 1.2
Fc1ncnn1/C=C/[C@@H]1CCC[C@H]2OCO[C@@H]2C1: 2.1